**Conformers (calculated, gas phase, atoms numbered as in the SMILES, hydrogens last, ±0.1 kcal/mol)**

COOCCC(=O)OC

{"conformer": "1", "shape": "C1-O2-O3-C4 -138°; O2-O3-C4-C5 71°; O3-C4-C5-C6 -70°; C4-C5-C6-O7 119°; C5-C6-O8-C9 176°", "energy_above_the_lowest_kcal_per_mol": 0.00}
{"conformer": "2", "shape": "C1-O2-O3-C4 135°; O2-O3-C4-C5 -70°; O3-C4-C5-C6 -55°; C4-C5-C6-O7 116°; C5-C6-O8-C9 178°", "energy_above_the_lowest_kcal_per_mol": 0.07}
{"conformer": "3", "shape": "C1-O2-O3-C4 -138°; O2-O3-C4-C5 70°; O3-C4-C5-C6 62°; C4-C5-C6-O7 55°; C5-C6-O8-C9 179°", "energy_above_the_lowest_kcal_per_mol": 0.26}
{"conformer": "4", "shape": "C1-O2-O3-C4 105°; O2-O3-C4-C5 -169°; O3-C4-C5-C6 72°; C4-C5-C6-O7 27°; C5-C6-O8-C9 -178°", "energy_above_the_lowest_kcal_per_mol": 0.45}
{"conformer": "5", "shape": "C1-O2-O3-C4 138°; O2-O3-C4-C5 -70°; O3-C4-C5-C6 -176°; C4-C5-C6-O7 0°; C5-C6-O8-C9 180°", "energy_above_the_lowest_kcal_per_mol": 0.95}

COOCCC(C)(C)C

{"conformer": "1", "shape": "C1-O2-O3-C4 132°; O2-O3-C4-C5 -72°; O3-C4-C5-C6 -179°; C4-C5-C6-C7 -64°", "energy_above_the_lowest_kcal_per_mol": 0.00}
{"conformer": "2", "shape": "C1-O2-O3-C4 122°; O2-O3-C4-C5 179°; O3-C4-C5-C6 -180°; C4-C5-C6-C7 -180°", "energy_above_the_lowest_kcal_per_mol": 0.00}
{"conformer": "3", "shape": "C1-O2-O3-C4 177°; O2-O3-C4-C5 -67°; O3-C4-C5-C6 -61°; C4-C5-C6-C7 -50°", "energy_above_the_lowest_kcal_per_mol": 0.01}
{"conformer": "4", "shape": "C1-O2-O3-C4 119°; O2-O3-C4-C5 178°; O3-C4-C5-C6 76°; C4-C5-C6-C7 -64°", "energy_above_the_lowest_kcal_per_mol": 0.41}
{"conformer": "5", "shape": "C1-O2-O3-C4 123°; O2-O3-C4-C5 -179°; O3-C4-C5-C6 -75°; C4-C5-C6-C7 64°", "energy_above_the_lowest_kcal_per_mol": 0.42}

COP(=O)(CCN)OC

{"conformer": "1", "shape": "C1-O2-P3-O4 45°; O2-P3-C5-C6 -84°; P3-C5-C6-N7 -73°; C5-C6-N7-H17 64°; O2-P3-O8-C9 161°; hydrogen bond N7-H···O4 2.24 Å", "energy_above_the_lowest_kcal_per_mol": 0.00}
{"conformer": "2", "shape": "C1-O2-P3-O4 33°; O2-P3-C5-C6 175°; P3-C5-C6-N7 -69°; C5-C6-N7-H17 53°; O2-P3-O8-C9 -79°; hydrogen bond N7-H···O4 2.28 Å", "energy_above_the_lowest_kcal_per_mol": 0.48}
{"conformer": "3", "shape": "C1-O2-P3-O4 52°; O2-P3-C5-C6 -175°; P3-C5-C6-N7 74°; C5-C6-N7-H17 -179°; O2-P3-O8-C9 144°; hydrogen bond N7-H···O4 2.25 Å", "energy_above_the_lowest_kcal_per_mol": 0.59}
{"conformer": "4", "shape": "C1-O2-P3-O4 46°; O2-P3-C5-C6 -77°; P3-C5-C6-N7 -177°; C5-C6-N7-H17 -69°; O2-P3-O8-C9 159°", "energy_above_the_lowest_kcal_per_mol": 1.65}
{"conformer": "5", "shape": "C1-O2-P3-O4 31°; O2-P3-C5-C6 -57°; P3-C5-C6-N7 -77°; C5-C6-N7-H17 56°; O2-P3-O8-C9 -75°", "energy_above_the_lowest_kcal_per_mol": 1.73}